## Conformers (calculated, gas phase, atoms numbered as in the SMILES, hydrogens last, ±0.004 eV)

### CC(=O)NCc1cccc(-c2ccc(N)cc2)c1

{"conformer": "1", "shape": "C1-C2-N4-C5 -177°; C2-N4-C5-C6 97°; N4-C5-C6-C7 126°; C9-C10-C11-C12 145°; C13-C14-N15-H30 -25°", "delta_e_ev": 0.000}
{"conformer": "2", "shape": "C1-C2-N4-C5 175°; C2-N4-C5-C6 -87°; N4-C5-C6-C7 -100°; C9-C10-C11-C12 -35°; C13-C14-N15-H30 158°", "delta_e_ev": 0.000}
{"conformer": "3", "shape": "C1-C2-N4-C5 -178°; C2-N4-C5-C6 97°; N4-C5-C6-C7 118°; C9-C10-C11-C12 -36°; C13-C14-N15-H30 -156°", "delta_e_ev": 0.003}
{"conformer": "4", "shape": "C1-C2-N4-C5 175°; C2-N4-C5-C6 -95°; N4-C5-C6-C7 69°; C9-C10-C11-C12 -38°; C13-C14-N15-H30 -26°", "delta_e_ev": 0.008}
{"conformer": "5", "shape": "C1-C2-N4-C5 178°; C2-N4-C5-C6 173°; N4-C5-C6-C7 -85°; C9-C10-C11-C12 38°; C13-C14-N15-H30 -27°", "delta_e_ev": 0.035}

### CS(=O)(=O)CC=C=CB(O)O

{"conformer": "1", "shape": "C1-S2-C5-C6 -59°; S2-C5-C6-C7 -86°; C7-C8-B9-O10 157°; C8-B9-O10-H19 179°; C8-B9-O11-H20 -8°; hydrogen bond O11-H···O4 1.88 Å", "delta_e_ev": 0.000}
{"conformer": "2", "shape": "C1-S2-C5-C6 66°; S2-C5-C6-C7 -112°; C7-C8-B9-O10 -3°; C8-B9-O10-H19 179°; C8-B9-O11-H20 180°", "delta_e_ev": 0.251}
{"conformer": "3", "shape": "C1-S2-C5-C6 66°; S2-C5-C6-C7 -113°; C7-C8-B9-O10 -1°; C8-B9-O10-H19 -1°; C8-B9-O11-H20 0°", "delta_e_ev": 0.262}
{"conformer": "4", "shape": "C1-S2-C5-C6 -168°; S2-C5-C6-C7 -23°; C7-C8-B9-O10 -30°; C8-B9-O10-H19 -8°; C8-B9-O11-H20 -2°; hydrogen bond O10-H···O4 1.93 Å", "delta_e_ev": 0.269}
{"conformer": "5", "shape": "C1-S2-C5-C6 -50°; S2-C5-C6-C7 -64°; C7-C8-B9-O10 12°; C8-B9-O10-H19 -176°; C8-B9-O11-H20 179°", "delta_e_ev": 0.350}

### CS(=O)(=O)[C@@H]1CC[C@@H](CCl)CC1

{"conformer": "1", "shape": "C1-S2-C5-C6 -176°; C7-C8-C9-Cl10 -174°; S2 on C5 equatorial; C9 on C8 equatorial", "delta_e_ev": 0.000}
{"conformer": "2", "shape": "C1-S2-C5-C6 -175°; C7-C8-C9-Cl10 -65°; S2 on C5 equatorial; C9 on C8 equatorial", "delta_e_ev": 0.009}
{"conformer": "3", "shape": "C1-S2-C5-C6 62°; C7-C8-C9-Cl10 -64°; S2 on C5 equatorial; C9 on C8 equatorial", "delta_e_ev": 0.014}
{"conformer": "4", "shape": "C1-S2-C5-C6 64°; C7-C8-C9-Cl10 63°; S2 on C5 equatorial; C9 on C8 equatorial", "delta_e_ev": 0.026}
{"conformer": "5", "shape": "C1-S2-C5-C6 -68°; C7-C8-C9-Cl10 60°", "delta_e_ev": 0.225}